**Conformers of COC(=O)CCCc1ccc(Cl)cc1, computed (isolated molecules, atoms numbered as in the SMILES, hydrogens last, from a machine-learned potential, ±0.4 kJ/mol)**

conformer: shape, relative energy (kJ/mol)
- 1: C1-O2-C3-O4 2°; O2-C3-C5-C6 145°; C3-C5-C6-C7 -81°; C5-C6-C7-C8 58°; C6-C7-C8-C9 -100°, 0.0
- 2: C1-O2-C3-O4 0°; O2-C3-C5-C6 78°; C3-C5-C6-C7 63°; C5-C6-C7-C8 65°; C6-C7-C8-C9 82°, 0.4
- 3: C1-O2-C3-O4 -1°; O2-C3-C5-C6 167°; C3-C5-C6-C7 -70°; C5-C6-C7-C8 176°; C6-C7-C8-C9 -82°, 0.6
- 4: C1-O2-C3-O4 0°; O2-C3-C5-C6 178°; C3-C5-C6-C7 -179°; C5-C6-C7-C8 -62°; C6-C7-C8-C9 107°, 2.3